Enthalpies of isomers (calculated, gas phase, 298.15 K)

**C6H12F2N2O (±2 kJ/mol)**

| isomer | ΔH relative to the lowest isomer listed (kJ/mol) |
| --- | --- |
| OCN1CC[C@@H](C(F)F)NC1 | 62 |
| NC(F)(F)N1CC[C@@H](CO)C1 | 0 |
| CO[C@@]1(C)NCCN1C(F)F | 60 |

**C13H17N5O3S2 (±1.4 kJ/mol)**

| isomer | ΔH relative to the lowest isomer listed (kJ/mol) |
| --- | --- |
| CS(=O)(=O)c1c(/N=N\[C@@H]2CCCN2)n[nH]c1CSc1ccoc1 | 34 |
| CS(=O)(=O)c1c(/N=N/[C@@H]2CCCN2)n[nH]c1CSc1ccoc1 | 0 |

**C5H7FO2 (±0.8 kJ/mol)**

| isomer | ΔH relative to the lowest isomer listed (kJ/mol) |
| --- | --- |
| O=C[C@@H](CF)[C@@H]1CO1 | 0 |
| O=C[C@@H](CF)[C@H]1CO1 | 0 |

**C10H18F2N2O2S (±1.1 kJ/mol)**

| isomer | ΔH relative to the lowest isomer listed (kJ/mol) |
| --- | --- |
| CO[C@@H]1C[C@](OC)(C(F)F)C[C@@H]2NCS[C@@H]2N1 | 0 |
| CO[C@@H]1C[C@@](OC)(C(F)F)C[C@H]2NCS[C@@H]2N1 | 11 |
| CO[C@@H]1C[C@@](OC)(C(F)F)C[C@@H]2NCS[C@@H]2N1 | 9 |
| CO[C@@H]1C[C@@](OC)(C(F)F)C[C@@H]2NCS[C@H]2N1 | 9 |

**C7H15N3O (±0.9 kJ/mol)**

| isomer | ΔH relative to the lowest isomer listed (kJ/mol) |
| --- | --- |
| CN(C)[C@@H]1NC(=O)[C@H]1N(C)C | 0 |
| CN(C)[C@@H]1C(=O)N[C@@H]1N(C)C | 5 |

**C5H5F3N2O (±2 kJ/mol)**

| isomer | ΔH relative to the lowest isomer listed (kJ/mol) |
| --- | --- |
| Cc1cc(OC(F)(F)F)n[nH]1 | 74 |
| N#CC[C@@H](CC(F)(F)F)N=O | 256 |
| N#CCNC(=O)CC(F)(F)F | 16 |
| N#CC/C=N/COC(F)(F)F | 112 |
| NC(=O)/C=C/C=N/C(F)(F)F | 55 |
| N#C[C@@](N)(C=O)CC(F)(F)F | 94 |
| C/N=C(\C#N)COC(F)(F)F | 131 |
| N#CCC(=O)NCC(F)(F)F | 0 |

**C4H10O2Si2 (±0.8 kJ/mol)**

| isomer | ΔH relative to the lowest isomer listed (kJ/mol) |
| --- | --- |
| O=C1OC[C@@H]([SiH3])[C@H]1[SiH3] | 5 |
| O=C1OC[C@@H]([SiH3])[C@@H]1[SiH3] | 0 |

**C14H22N4O4S (±1.4 kJ/mol)**

| isomer | ΔH relative to the lowest isomer listed (kJ/mol) |
| --- | --- |
| CN(CCC(=O)c1ncccc1[C@@H](O)S(C)(=O)=O)[C@@H]1C[N@]1CN | 32 |
| CN(CCC(=O)c1ncccc1[C@@H](O)S(C)(=O)=O)[C@H]1C[N@@]1CN | 12 |
| CN(CCC(=O)c1ncccc1[C@@H](O)S(C)(=O)=O)[C@H]1C[N@]1CN | 11 |
| CN(CCC(=O)c1ncccc1[C@@H](O)S(C)(=O)=O)[C@@H]1C[N@@]1CN | 0 |